Deprotonation enthalpies, computed (isolated molecules, 298.15 K, machine-learned potential, ±1.9 kJ/mol):

**SC1CCCCCN1**

ion formed: atom; deprotonation enthalpy (kJ/mol)
- [S-]C1CCCCCN1: S; 1461.3

**OC(O)(CF)C1CC1**

- [O-]C(O)(CF)C1CC1: O; 1484.7

**OCc1nc(Cl)cs1**

- [O-]Cc1nc(Cl)cs1: O; 1487.4

**N#CN1CCNC1**

- N#CN1CC[N-]C1: N; 1540.6

**[N-]=[N+]=NC(=O)CCO**

- [N-]=[N+]=NC(=O)[CH-]CO: C; 1464.4
- [N-]=[N+]=NC(=O)CC[O-]: O; 1538.9